Calculated conformers (isolated molecules, atoms numbered as in the SMILES, hydrogens last, ±0.4 kJ/mol)

C=C(C(=O)O[C@H]1CCCCN[C@H]2CNCC[C@H]21)c1ncccn1:

| conformer | shape | relative energy (kJ/mol) |
| --- | --- | --- |
| 1 | C1-C2-C3-O4 -41°; C2-C3-O5-C6 -179°; C3-O5-C6-C7 150°; C1-C2-C18-N19 -25°; N11 on C12 axial; C6 on C17 equatorial | 0.00 |
| 2 | C1-C2-C3-O4 -139°; C2-C3-O5-C6 -178°; C3-O5-C6-C7 153°; C1-C2-C18-N19 28°; N11 on C12 axial; C6 on C17 equatorial | 4.36 |
| 3 | C1-C2-C3-O4 -138°; C2-C3-O5-C6 -175°; C3-O5-C6-C7 77°; C1-C2-C18-N19 27°; N11 on C12 axial; C6 on C17 equatorial | 10.87 |
| 4 | C1-C2-C3-O4 26°; C2-C3-O5-C6 -180°; C3-O5-C6-C7 80°; C1-C2-C18-N19 -142°; N11 on C12 equatorial; C6 on C17 axial | 13.85 |
| 5 | C1-C2-C3-O4 -17°; C2-C3-O5-C6 -174°; C3-O5-C6-C7 79°; C1-C2-C18-N19 137°; N11 on C12 axial; C6 on C17 equatorial | 24.18 |

C=C(C(=O)O[C@H]1CCCCN[C@H]2CNCC[C@@H]21)c1ncccn1:

| conformer | shape | relative energy (kJ/mol) |
| --- | --- | --- |
| 1 | C1-C2-C3-O4 -23°; C2-C3-O5-C6 -175°; C3-O5-C6-C7 141°; C1-C2-C18-N19 143°; N11 on C12 equatorial; C6 on C17 equatorial | 0.00 |
| 2 | C1-C2-C3-O4 -24°; C2-C3-O5-C6 -177°; C3-O5-C6-C7 79°; C1-C2-C18-N19 142°; N11 on C12 equatorial; C6 on C17 equatorial | 3.10 |
| 3 | C1-C2-C3-O4 144°; C2-C3-O5-C6 177°; C3-O5-C6-C7 142°; C1-C2-C18-N19 147°; N11 on C12 equatorial; C6 on C17 equatorial | 3.45 |
| 4 | C1-C2-C3-O4 140°; C2-C3-O5-C6 176°; C3-O5-C6-C7 87°; C1-C2-C18-N19 -28°; N11 on C12 equatorial; C6 on C17 equatorial | 4.74 |
| 5 | C1-C2-C3-O4 -124°; C2-C3-O5-C6 -179°; C3-O5-C6-C7 93°; C1-C2-C18-N19 21° | 14.41 |

C=C(C(=O)O[C@H]1CCCCN[C@@H]2CNCC[C@H]21)c1ncccn1:

| conformer | shape | relative energy (kJ/mol) |
| --- | --- | --- |
| 1 | C1-C2-C3-O4 -28°; C2-C3-O5-C6 -179°; C3-O5-C6-C7 79°; C1-C2-C18-N19 143°; N11 on C12 equatorial; C6 on C17 equatorial | 0.00 |
| 2 | C1-C2-C3-O4 -31°; C2-C3-O5-C6 -178°; C3-O5-C6-C7 150°; C1-C2-C18-N19 145°; N11 on C12 equatorial; C6 on C17 equatorial | 0.05 |
| 3 | C1-C2-C3-O4 -142°; C2-C3-O5-C6 -174°; C3-O5-C6-C7 83°; C1-C2-C18-N19 30°; N11 on C12 equatorial; C6 on C17 equatorial | 2.18 |
| 4 | C1-C2-C3-O4 -141°; C2-C3-O5-C6 -176°; C3-O5-C6-C7 83°; C1-C2-C18-N19 -150°; N11 on C12 equatorial; C6 on C17 equatorial | 3.06 |
| 5 | C1-C2-C3-O4 110°; C2-C3-O5-C6 -179°; C3-O5-C6-C7 83°; C1-C2-C18-N19 -12°; N11 on C12 equatorial; C6 on C17 equatorial | 5.28 |

C=C(C(=O)O[C@H]1CCCCN[C@@H]2CNCC[C@@H]21)c1ncccn1:

| conformer | shape | relative energy (kJ/mol) |
| --- | --- | --- |
| 1 | C1-C2-C3-O4 -30°; C2-C3-O5-C6 180°; C3-O5-C6-C7 83°; C1-C2-C18-N19 146°; N11 on C12 axial; C6 on C17 equatorial | 0.00 |
| 2 | C1-C2-C3-O4 38°; C2-C3-O5-C6 -179°; C3-O5-C6-C7 80°; C1-C2-C18-N19 -148°; N11 on C12 axial; C6 on C17 equatorial | 2.62 |
| 3 | C1-C2-C3-O4 -135°; C2-C3-O5-C6 -177°; C3-O5-C6-C7 76°; C1-C2-C18-N19 25°; N11 on C12 axial; C6 on C17 equatorial | 10.95 |
| 4 | C1-C2-C3-O4 -34°; C2-C3-O5-C6 -179°; C3-O5-C6-C7 -59°; C1-C2-C18-N19 147°; N11 on C12 axial; C6 on C17 equatorial | 20.00 |

COC(=O)[C@H](CC=O)CC(F)(F)F:

| conformer | shape | relative energy (kJ/mol) |
| --- | --- | --- |
| 1 | C1-O2-C3-O4 -3°; O2-C3-C5-C6 -35°; C3-C5-C6-C7 -59°; C5-C6-C7-O8 6°; C3-C5-C9-C10 -173° | 0.00 |
| 2 | C1-O2-C3-O4 2°; O2-C3-C5-C6 150°; C3-C5-C6-C7 -64°; C5-C6-C7-O8 5°; C3-C5-C9-C10 -176° | 0.21 |
| 3 | C1-O2-C3-O4 -2°; O2-C3-C5-C6 -151°; C3-C5-C6-C7 61°; C5-C6-C7-O8 2°; C3-C5-C9-C10 -169° | 0.77 |
| 4 | C1-O2-C3-O4 2°; O2-C3-C5-C6 175°; C3-C5-C6-C7 168°; C5-C6-C7-O8 -7°; C3-C5-C9-C10 69° | 1.62 |
| 5 | C1-O2-C3-O4 1°; O2-C3-C5-C6 4°; C3-C5-C6-C7 70°; C5-C6-C7-O8 8°; C3-C5-C9-C10 73° | 5.72 |

CC[C@H]1CC[C@H]1N(C)C:

| conformer | shape | relative energy (kJ/mol) |
| --- | --- | --- |
| 1 | C1-C2-C3-C4 75°; C5-C6-N7-C8 -60° | 0.00 |
| 2 | C1-C2-C3-C4 -179°; C5-C6-N7-C8 -52° | 5.31 |
| 3 | C1-C2-C3-C4 -46°; C5-C6-N7-C8 -59° | 6.79 |
| 4 | C1-C2-C3-C4 59°; C5-C6-N7-C8 -61° | 11.49 |
| 5 | C1-C2-C3-C4 164°; C5-C6-N7-C8 -61° | 15.82 |